Calculated enthalpies of isomers of C11H16O (gas phase, 298.15 K, ±2 kJ/mol):

isomer: ΔH relative to the lowest isomer listed (kJ/mol)
COCCCc1ccc(C)cc1: 34.3
CCCCc1ccc(OC)cc1: 30.5
Cc1ccc(CCCCO)cc1: 0.0